Tautomeric equilibria (calculated, gas phase, 298.15 K, ±1.5 kJ/mol)

tautomer A: tautomer B; ΔH (A to B) (kJ/mol); ΔG (A to B) (kJ/mol)
CN(C)C=C(O)CS: CN(C)CC(=O)CS; -24; -23
CN(C)CC(O)=CS: CN(C)CC(=O)CS; -20; -22
CN(C)CC(O)C=S: CN(C)CC(=O)CS; -55; -55
OC(O)=C1CC(F)CO1: O=C(O)C1CC(F)CO1; -103; -99
C=CC(=CO)N=CC: C=CNC(C=C)C=O; 17; 18
C=CNC(C=C)=CO: C=CNC(C=C)C=O; -3; -3
C=CC(C=O)N=CC: C=CNC(C=C)C=O; 14; 19
N=c1nc(B(O)O)o[nH]1: Nc1noc(B(O)O)n1; -89; -90